Distorted molecules: computed forces (eV/Å, ±0.009) and positions (Å); atoms in the order of the SMILES, hydrogens last

NC(=O)CC(=O)c1ccncc1

Energy above the relaxed shape: 3.989 eV

20
forces, positions
N -0.028 -0.030 0.004 -1.466 -0.645 2.785
C -0.043 -0.033 -0.032 -0.432 -1.214 2.118
O 0.020 0.003 0.027 -0.387 -2.388 1.814
C -0.017 -0.234 -0.567 0.694 -0.240 1.780
C 0.032 1.942 5.006 0.188 0.818 0.822
O -1.270 1.627 3.038 -0.310 1.842 1.246
C 3.117 -14.124 -4.905 0.202 0.932 -0.490
C -0.330 2.676 0.169 0.475 -0.730 -1.151
C -0.021 -0.448 2.324 0.497 -0.894 -2.533
N -0.277 2.097 -0.430 0.349 0.106 -3.402
C 0.211 -1.854 -1.352 0.150 1.329 -2.898
C -1.172 6.940 -2.367 0.090 1.600 -1.539
H 0.004 0.034 0.001 -1.528 0.354 2.865
H 0.019 0.012 -0.003 -2.289 -1.201 2.936
H -0.018 0.015 0.004 1.515 -0.817 1.368
H -0.046 0.110 -0.095 1.011 0.272 2.686
H -0.069 0.034 0.108 0.590 -1.588 -0.503
H 0.025 -0.067 0.004 0.644 -1.877 -2.961
H -0.002 0.009 0.158 0.031 2.126 -3.620
H -0.136 1.294 -1.093 -0.086 2.600 -1.171

N#Cc1ccc(/C=C/OP(=O)(O)O)cc1

Energy above the relaxed shape: 0.383 eV

23
forces, positions
N -0.003 0.101 0.093 -0.151 4.154 4.619
C -0.048 -0.080 -0.088 -0.012 3.333 3.816
C -0.194 0.336 0.269 0.158 2.312 2.824
C 0.046 0.018 0.047 -0.928 1.917 2.035
C -0.390 -0.094 -0.233 -0.766 0.929 1.081
C -2.190 0.026 -0.776 0.479 0.315 0.885
C 0.176 0.002 0.070 0.710 -0.723 -0.119
C -0.021 0.046 0.041 -0.176 -1.107 -1.036
O 0.011 0.007 0.006 0.149 -2.128 -1.907
P 0.006 -0.032 -0.009 -0.670 -2.281 -3.256
O -0.013 0.012 0.006 -2.095 -2.013 -3.158
O 0.008 0.007 0.008 0.144 -1.359 -4.237
O -0.016 -0.002 0.012 -0.254 -3.725 -3.716
C 5.949 -3.032 -0.998 1.455 0.765 1.700
C -1.129 1.707 1.354 1.401 1.706 2.648
H -0.012 0.004 -0.002 -1.890 2.384 2.180
H -0.062 0.031 0.010 -1.620 0.629 0.492
H 0.025 0.004 0.020 1.679 -1.206 -0.119
H 0.011 -0.001 0.002 -1.173 -0.707 -1.160
H -0.003 -0.001 -0.010 -0.408 -1.019 -4.947
H 0.017 0.020 -0.002 -0.883 -4.391 -3.424
H -2.234 1.074 0.311 2.517 0.251 1.550
H 0.067 -0.153 -0.132 2.236 2.010 3.261

C#C[C@@H]1N[C@@H]1B(O)O

Energy above the relaxed shape: 4.414 eV

14
forces, positions
C 2.815 -7.742 -2.179 -0.213 1.736 2.028
C -3.537 6.500 -0.176 0.243 0.540 1.708
C 4.703 4.081 15.539 0.438 -0.715 0.896
N 1.466 3.459 0.928 1.546 -0.478 -0.182
C -8.134 -7.936 -13.219 0.308 -0.948 -0.330
B -0.962 1.167 1.636 -0.688 -0.152 -1.307
O -1.138 3.583 -2.779 -2.017 -0.521 -1.432
O -4.578 -1.175 -1.821 -0.259 1.111 -1.619
H -0.152 0.955 0.544 -0.376 2.725 2.300
H -0.935 -0.416 -2.462 0.819 -1.345 1.798
H 2.507 -2.417 0.424 2.166 -1.194 -0.149
H 0.937 2.975 -0.171 0.077 -2.192 -0.456
H 2.529 -3.628 2.512 -2.567 0.305 -1.993
H 4.479 0.596 1.223 0.600 1.185 -1.389

C=C[C@@H]1C[C@H]1C=O

Energy above the relaxed shape: 2.504 eV

15
forces, positions
C 0.409 -10.292 1.916 0.483 2.403 -0.643
C 1.359 1.772 -0.487 0.095 1.544 0.365
C -1.519 -1.055 1.007 0.481 0.124 0.380
C 0.662 -3.776 10.389 0.551 -0.754 -0.831
C -3.445 1.807 -1.046 -0.669 -0.870 0.017
C -4.179 5.624 -3.777 -0.966 -2.104 0.851
O 5.694 -4.869 4.027 -0.060 -2.576 1.335
H -2.119 9.628 0.476 0.284 3.291 -0.600
H 0.617 -0.471 -0.811 0.901 2.023 -1.530
H 0.324 -0.386 -1.311 -0.319 1.945 1.336
H 0.211 0.130 -0.596 0.953 -0.224 1.307
H 0.850 -0.967 -0.552 1.212 -1.543 -0.620
H -0.679 4.592 -9.881 0.479 -0.338 -1.625
H 1.843 -1.298 0.628 -1.611 -0.285 -0.375
H -0.025 -0.441 0.021 -2.033 -2.336 1.010

COC(=O)C(=O)/C=C\[C@@H](O)[S@@](C)=O

Energy above the relaxed shape: 0.383 eV

23
forces, positions
C 0.852 0.389 1.771 3.077 -3.194 0.953
O -1.002 1.410 -0.368 1.982 -2.415 0.559
C 2.191 0.181 2.024 1.929 -1.183 1.078
O -1.824 -1.063 -1.911 2.758 -0.720 1.886
C -1.765 0.041 -1.858 0.736 -0.373 0.631
O 1.313 0.552 1.420 -0.065 -0.845 -0.200
C 1.511 -2.401 -0.006 0.600 1.012 1.152
C -2.038 2.321 0.255 -0.429 1.767 0.888
C 0.843 1.593 0.067 -1.643 1.423 0.062
O 0.567 0.190 -1.001 -2.658 2.369 0.189
S -0.651 0.980 0.045 -1.098 1.424 -1.748
C -0.401 -1.079 1.334 -2.349 0.294 -2.321
O 0.353 -0.586 0.145 -1.599 2.800 -2.144
H 0.265 0.034 -0.795 3.029 -3.332 2.058
H -0.164 -0.029 0.101 4.022 -2.714 0.685
H -0.178 -0.836 -0.508 2.986 -4.128 0.466
H 0.601 0.309 0.494 1.379 1.341 1.788
H -0.075 -0.942 -0.705 -0.462 2.774 1.381
H -0.547 -1.609 0.256 -1.999 0.472 0.295
H -0.240 -0.257 0.596 -2.519 2.948 -0.620
H 0.705 -0.102 -0.426 -3.337 0.604 -1.913
H -0.069 0.041 -0.461 -2.325 0.288 -3.393
H -0.249 0.866 -0.472 -2.076 -0.716 -1.911

COC(Cc1ccc(C(F)(F)F)cc1)OC

Energy above the relaxed shape: 0.573 eV

29
forces, positions
C 0.363 2.150 1.873 -1.616 -1.187 2.597
O -0.169 -0.005 -1.224 -0.847 -1.387 1.457
C 0.688 -2.323 0.574 -1.565 -1.068 0.258
C 0.846 0.750 -0.362 -0.544 -1.119 -0.849
C 0.801 -2.835 1.834 0.371 0.103 -0.799
C -0.606 0.799 -1.049 1.485 0.095 0.078
C 0.574 0.948 0.655 2.329 1.178 0.115
C -1.986 -1.682 -0.349 2.079 2.328 -0.677
C 1.007 2.214 0.814 2.880 3.522 -0.542
F 0.438 -0.256 0.212 4.127 3.250 -0.171
F -0.223 -0.128 -0.575 2.972 4.254 -1.650
F -0.065 -0.767 -0.256 2.406 4.406 0.395
C 0.935 -2.276 1.466 0.964 2.330 -1.527
C -0.100 3.532 -1.597 0.166 1.151 -1.583
O 0.067 1.820 0.212 -2.657 -1.963 0.061
C 0.517 -1.068 0.477 -2.317 -3.292 -0.128
H 0.381 -1.493 -0.077 -1.935 -0.077 2.667
H -1.132 -0.032 -1.298 -0.939 -1.368 3.503
H 0.012 -0.340 0.145 -2.528 -1.773 2.606
H -0.716 1.044 0.141 -1.982 -0.100 0.341
H -0.302 -0.231 -0.177 -1.043 -1.079 -1.808
H -0.304 0.093 0.115 0.073 -2.023 -0.801
H 0.234 -0.721 0.681 1.645 -0.758 0.675
H -0.378 -0.165 -0.609 3.151 1.220 0.848
H -0.328 1.226 -0.905 0.746 3.149 -2.128
H -0.404 -0.271 -0.181 -0.646 1.199 -2.282
H 0.199 0.031 -0.191 -3.253 -3.853 -0.072
H -0.120 -0.109 0.287 -1.829 -3.455 -1.102
H -0.230 0.097 -0.636 -1.664 -3.647 0.702

CC(=O)C(=O)Br

Energy above the relaxed shape: 0.463 eV

9
forces, positions
C 0.024 -0.003 0.020 -1.098 -0.553 0.136
C -0.313 0.391 -0.004 0.390 -0.455 -0.007
O 0.099 0.027 -0.009 1.153 -1.380 -0.019
C -3.193 4.950 0.012 0.913 0.998 -0.148
O 4.019 -5.449 -0.058 0.130 2.042 -0.135
Br -0.648 0.098 0.058 2.823 1.124 -0.341
H 0.013 0.003 -0.014 -1.418 -0.003 1.021
H 0.002 0.013 -0.009 -1.581 -0.082 -0.718
H -0.004 -0.030 0.003 -1.381 -1.596 0.212

OCC[C@@H](CO)COC(F)(F)F

Energy above the relaxed shape: 1.527 eV

23
forces, positions
O -8.040 1.801 -1.417 -1.926 -0.096 1.765
C 2.836 -1.372 -0.471 -1.507 -0.978 0.808
C -0.098 0.072 0.094 -1.247 -0.430 -0.585
C -0.014 -0.007 0.009 -0.203 0.685 -0.727
C 0.013 -0.006 0.065 -0.570 2.012 -0.059
O 0.070 0.271 -0.091 -0.414 2.014 1.343
C 0.025 -0.017 0.037 1.171 0.265 -0.249
O -0.022 0.023 -0.025 1.537 -0.929 -0.973
C 0.017 -0.027 0.036 2.673 -1.504 -0.575
F 0.007 0.006 -0.031 2.626 -1.911 0.701
F -0.003 0.022 0.007 2.896 -2.563 -1.335
F -0.005 -0.011 0.000 3.729 -0.687 -0.674
H 4.805 0.018 2.516 -3.084 0.055 1.329
H -0.288 0.136 0.174 -2.081 -1.903 0.735
H 0.676 -0.948 -0.832 -0.577 -1.212 1.323
H -0.051 -0.011 0.043 -0.932 -1.270 -1.207
H -0.075 0.058 -0.035 -2.194 -0.076 -1.004
H -0.003 -0.003 -0.012 -0.124 0.894 -1.798
H -0.005 0.003 -0.010 0.094 2.790 -0.436
H 0.003 0.005 -0.011 -1.592 2.285 -0.347
H 0.170 -0.015 -0.028 -1.086 1.419 1.703
H -0.006 0.004 -0.016 1.178 0.057 0.819
H -0.011 -0.004 -0.004 1.903 1.045 -0.457